# Conformers, computed (gas phase, atoms numbered as in the SMILES, hydrogens last, ±0.4 kJ/mol)

## C[C@@H]1N[C@H]1c1ccc([N+](=O)[O-])cc1

conformer: shape | relative energy (kJ/mol)
- 1: N3-C4-C5-C6 -168°; C7-C8-N9-O10 -178° | 0.00
- 2: N3-C4-C5-C6 -57°; C7-C8-N9-O10 -1° | 10.99

## C[C@@H]1N[C@H]1c1ccco1

conformer: shape; relative energy (kJ/mol)
- 1: N3-C4-C5-C6 -142°; 0.00
- 2: N3-C4-C5-C6 -2°; 5.19
- 3: N3-C4-C5-C6 87°; 10.17

## C[C@@H]1N[C@H]1c1ccncc1

- 1: N3-C4-C5-C6 -167°; 0.00
- 2: N3-C4-C5-C6 122°; 9.94

## CC[C@@H]1N[C@H]1C

- 1: C1-C2-C3-N4 157°; 0.00
- 2: C1-C2-C3-N4 -77°; 0.08
- 3: C1-C2-C3-N4 46°; 2.56

## CC[C@@H]1N[C@@H]1C(=O)O

conformer: shape | relative energy (kJ/mol)
- 1: C1-C2-C3-N4 155°; N4-C5-C6-O7 -12°; C5-C6-O8-H17 180° | 0.00
- 2: C1-C2-C3-N4 -78°; N4-C5-C6-O7 -13°; C5-C6-O8-H17 -180° | 1.23
- 3: C1-C2-C3-N4 157°; N4-C5-C6-O7 171°; C5-C6-O8-H17 -179° | 9.52
- 4: C1-C2-C3-N4 -80°; N4-C5-C6-O7 169°; C5-C6-O8-H17 -179° | 10.73
- 5: C1-C2-C3-N4 156°; N4-C5-C6-O7 -10°; C5-C6-O8-H17 0° | 18.89

## CC[C@@H]1N[C@H]1C(=O)O

- 1: C1-C2-C3-N4 -82°; N4-C5-C6-O7 21°; C5-C6-O8-H17 -179° | 0.00
- 2: C1-C2-C3-N4 -81°; N4-C5-C6-O7 -156°; C5-C6-O8-H17 179° | 6.72
- 3: C1-C2-C3-N4 159°; N4-C5-C6-O7 -176°; C5-C6-O8-H17 -7°; hydrogen bond O8-H···N4 1.98 Å | 8.10
- 4: C1-C2-C3-N4 -79°; N4-C5-C6-O7 -176°; C5-C6-O8-H17 -7°; hydrogen bond O8-H···N4 1.98 Å | 8.82
- 5: C1-C2-C3-N4 49°; N4-C5-C6-O7 -176°; C5-C6-O8-H17 -7°; hydrogen bond O8-H···N4 1.97 Å | 12.56